Fish of single atoms of Li, Li14, calculated

Start (Å):
Li 3.59 0.81 0.07
Li 1.99 1.72 -0.03
Li 0.18 2.55 0.05
Li -1.10 1.64 -0.10
Li -2.53 0.45 0.01
Li -4.00 -0.81 -0.03
Li -5.21 -1.81 0.03
Li -5.27 -0.01 -0.01
Li -5.22 1.90 0.02
Li -4.10 0.79 -0.04
Li -1.12 -1.63 0.04
Li 0.37 -2.50 0.12
Li 1.91 -1.61 -0.00
Li 3.64 -0.90 0.10

Relaxed: Li14
Energy released: 2674 kJ/mol, ±2%

Relaxed positions (Å):
Li 1.64 2.67 1.26
Li -0.70 0.94 1.94
Li -0.84 2.38 -0.77
Li -0.47 -0.81 -2.22
Li -2.33 0.07 -0.33
Li -3.21 -2.25 -1.30
Li -5.16 -0.25 -0.35
Li -3.30 -1.01 1.84
Li -3.72 2.10 0.69
Li -3.40 0.96 -2.56
Li -0.40 -1.86 0.68
Li 2.16 -2.06 -0.86
Li 1.05 0.36 -0.13
Li 1.82 -0.66 2.32

Heated to 2200 K, 1.5 ps at each temperature: Li7, 2 Li2 and 3 Li

Heart of single atoms of Al, Al20

Start (Å):
Al -0.03 1.99 -0.04
Al 0.83 3.57 -0.01
Al 2.48 4.50 0.01
Al 4.32 4.35 -0.10
Al 5.77 3.28 -0.00
Al 6.09 1.42 -0.01
Al 5.64 -0.31 0.08
Al 4.46 -1.89 -0.01
Al 3.07 -3.06 0.10
Al 1.58 -4.38 0.03
Al 0.42 -5.82 -0.02
Al -1.61 -4.43 0.09
Al -3.11 -3.07 0.03
Al -4.43 -1.64 -0.02
Al -5.51 -0.29 -0.04
Al -6.10 1.43 0.09
Al -5.70 3.26 0.06
Al -4.28 4.39 0.03
Al -2.36 4.55 -0.00
Al -0.81 3.71 -0.03

Relaxed: Al20
Energy released: 7479 kJ/mol, ±2%